**Vibrations, computed (isolated molecules, harmonic)**

Cc1ccc(-c2cccc(C(N)=O)c2)cc1, C14H13NO

Vibrational wavenumbers, cm⁻¹: 8, 46, 51, 63, 93, 152, 164, 227, 268, 292, 346, 362, 376, 411, 417, 426, 477, 534, 539, 568, 588, 624, 652, 694, 708, 729, 762, 798, 820, 837, 853, 855, 933, 949, 968, 987, 997, 1009, 1016, 1037, 1062, 1064, 1096, 1120, 1134, 1146, 1190, 1206, 1244, 1287, 1310, 1319, 1339, 1349, 1378, 1418, 1432, 1469, 1496, 1501, 1517, 1560, 1612, 1625, 1633, 1654, 1665, 1756, 3039, 3106, 3128, 3170, 3171, 3181, 3187, 3190, 3191, 3202, 3205, 3600, 3732
Zero-point energy: 618.0 kJ/mol
Entropy at 298.15 K (vibrations below 60 cm^-1 counted as 60): 499.8 J/(mol K)
Rotational constants (GHz): 1.329, 0.249, 0.215

Cc1ccc(-c2cccc(C3CC3)c2)cc1, C16H16

Vibrational wavenumbers, cm⁻¹: 14, 43, 55, 69, 86, 139, 166, 211, 284, 292, 341, 350, 384, 412, 417, 472, 521, 550, 570, 622, 653, 689, 715, 731, 780, 798, 805, 831, 837, 851, 853, 900, 917, 935, 939, 966, 986, 991, 1008, 1015, 1037, 1051, 1057, 1064, 1075, 1090, 1111, 1132, 1134, 1188, 1198, 1204, 1207, 1241, 1246, 1286, 1306, 1324, 1340, 1350, 1417, 1418, 1431, 1469, 1475, 1496, 1500, 1509, 1530, 1559, 1613, 1634, 1654, 1664, 3038, 3104, 3128, 3143, 3147, 3166, 3168, 3169, 3170, 3174, 3184, 3187, 3190, 3201, 3230, 3243
Zero-point energy: 710.9 kJ/mol
Entropy at 298.15 K (vibrations below 60 cm^-1 counted as 60): 498.2 J/(mol K)
Rotational constants (GHz): 1.103, 0.271, 0.228

Cc1ccc(-c2cccc(C=O)c2)cc1, C14H12O

Vibrational wavenumbers, cm⁻¹: 6, 50, 63, 88, 117, 158, 212, 240, 288, 298, 348, 412, 416, 445, 448, 513, 567, 580, 648, 660, 704, 707, 730, 802, 812, 839, 854, 910, 933, 939, 968, 987, 1000, 1010, 1015, 1022, 1038, 1064, 1065, 1112, 1134, 1182, 1202, 1207, 1246, 1287, 1312, 1324, 1341, 1351, 1415, 1418, 1434, 1474, 1496, 1501, 1515, 1560, 1614, 1635, 1651, 1665, 1755, 2930, 3039, 3106, 3129, 3170, 3172, 3176, 3185, 3189, 3191, 3196, 3205
Zero-point energy: 571.1 kJ/mol
Entropy at 298.15 K (vibrations below 60 cm^-1 counted as 60): 476.3 J/(mol K)
Rotational constants (GHz): 1.416, 0.301, 0.255

Cc1cccc(-c2ccc(C(F)(F)F)cc2)c1, C14H11F3

Vibrational wavenumbers, cm⁻¹: 6, 31, 45, 59, 81, 134, 186, 211, 214, 256, 317, 364, 405, 414, 430, 444, 455, 514, 531, 572, 588, 614, 644, 654, 713, 722, 757, 789, 800, 856, 861, 877, 905, 928, 980, 994, 995, 1010, 1016, 1036, 1065, 1067, 1094, 1119, 1129, 1176, 1188, 1205, 1208, 1221, 1295, 1322, 1329, 1341, 1350, 1359, 1418, 1429, 1463, 1497, 1504, 1524, 1563, 1618, 1636, 1656, 1668, 3040, 3108, 3129, 3168, 3175, 3185, 3190, 3192, 3202, 3208, 3215
Zero-point energy: 560.2 kJ/mol
Entropy at 298.15 K (vibrations below 60 cm^-1 counted as 60): 508.4 J/(mol K)
Rotational constants (GHz): 1.467, 0.183, 0.171

Cc1cccc(-c2ccc([N+](=O)[O-])cc2)c1, C13H11NO2

Vibrational wavenumbers, cm⁻¹: 29, 40, 52, 69, 86, 158, 212, 225, 245, 302, 333, 408, 420, 450, 471, 500, 527, 539, 579, 640, 665, 705, 714, 739, 766, 803, 851, 858, 874, 884, 905, 930, 988, 996, 998, 1010, 1017, 1034, 1065, 1069, 1120, 1123, 1135, 1189, 1201, 1222, 1295, 1321, 1330, 1336, 1353, 1386, 1418, 1424, 1464, 1497, 1504, 1520, 1544, 1582, 1633, 1647, 1651, 1658, 3041, 3109, 3130, 3170, 3176, 3186, 3198, 3199, 3203, 3234, 3235
Zero-point energy: 553.8 kJ/mol
Entropy at 298.15 K (vibrations below 60 cm^-1 counted as 60): 488.5 J/(mol K)
Rotational constants (GHz): 1.730, 0.223, 0.203